**Bonds broken and formed (computed, isolated molecules, 298.15 K, bond dissociation enthalpies in kJ/mol, ±2 kJ/mol)**

CC(C)(C)CCc1cccc(O)c1 + bromine (BrBr) → Oc1cccc(CCBr)c1 + CC(C)(C)Br: ΔH -43.3 kJ/mol
  broken: C-C in CC(C)(C)CCc1cccc(O)c1 361.4, Br-Br in bromine (BrBr) 192.5
  formed: C-Br in Oc1cccc(CCBr)c1 299.9, C-Br in CC(C)(C)Br 297.3

O=C(NCCO)OC[N+](=O)[O-] + hydrogen fluoride (F) → OCCNF + O=COC[N+](=O)[O-]: ΔH 296.1 kJ/mol
  broken: N-C in O=C(NCCO)OC[N+](=O)[O-] 445.7, F-H in hydrogen fluoride (F) 570.3
  formed: N-F in OCCNF 294.5, C-H in O=COC[N+](=O)[O-] 425.4